**Isomers, calculated (isolated molecules, 298.15 K, from a machine-learned potential, ±0.3 kcal/mol)**

C7H9F3O

isomer: enthalpy above the lowest of these (kcal/mol)
O=C[C@H]1CCC[C@@H]1C(F)(F)F: 0.0
O[C@H]1C=CCC[C@@H]1C(F)(F)F: 6.1
CC(=O)C[C@H]1C[C@@H]1C(F)(F)F: 15.5
C=C[C@H]1CO[C@@H](C(F)(F)F)C1: 20.2
O=C(CC1CC1)CC(F)(F)F: 20.9
C=C[C@@H]1C[C@H](OC(F)(F)F)C1: 29.7
C=CCC/C=C\OC(F)(F)F: 29.7
CCC1=C[C@H](OC(F)(F)F)C1: 30.7
C[C@H]1C[C@@H]1/C=C\OC(F)(F)F: 32.7
CC#CCCCOC(F)(F)F: 35.5
C=CCO[C@H](C=C)C(F)(F)F: 40.8
C=CO[C@H](/C=C/CF)C(F)F: 50.1

C10H15BF2N2O2S

CS[C@H]1CCc2c1cn([C@@H](N)B(O)O)c2C(F)F: 0.0
CS[C@H]1CCc2c1cn([C@H](N)B(O)O)c2C(F)F: 3.0

C13H22ClN3O2

CC(C)(C)Cc1n[nH]nc1OC[C@]1(Cl)CCC[C@@H]1O: 0.0
CC(C)(C)Cc1n[nH]nc1OC[C@]1(Cl)CCC[C@H]1O: 1.8

C6H11F2NO

CC(=O)[C@H](CN)CC(F)F: 0.0
CCCC(=N)OCC(F)F: 5.4
CN(C)C[C@H](C=O)C(F)F: 20.6
C/N=C(\CCOC)C(F)F: 29.0

C11H20F2N2O4S

CC(C)[C@H]1O[C@](O)(SCC(F)F)[C@@H](N(C)C)[C@@H]1[N+](=O)[O-]: 0.0
CC(C)[C@H]1O[C@](O)(SCC(F)F)[C@@H](N(C)C)[C@H]1[N+](=O)[O-]: 0.2
CC(C)[C@H]1O[C@](O)(SCC(F)F)[C@H](N(C)C)[C@H]1[N+](=O)[O-]: 2.3
CC(C)[C@H]1O[C@](O)(SCC(F)F)[C@H](N(C)C)[C@@H]1[N+](=O)[O-]: 4.3

C15H13F3N4

FC(F)(F)c1cncnc1/C=N/c1ccc2c(n1)CCCC2: 0.0
FC(F)(F)c1cncnc1/C=N\c1ccc2c(n1)CCCC2: 3.3

C12H16N2O3S

O=S(=O)(N[C@H]1NCCCO1)[C@@H]1Cc2ccccc21: 0.0
O=S(=O)(N[C@H]1NCCCO1)[C@H]1Cc2ccccc21: 0.8

C8H17N2OP

CP(C)N[C@H]1CC[C@@H](C(N)=O)C1: 0.0
C=C(C)CNC(=O)[C@H](N)P(C)C: 22.3
C=CCCNC(=O)[C@H](N)P(C)C: 25.0
CP(C)[C@H]1NCCC[C@@H]1/C=N/O: 61.6